A distorted molecule: computed positions (Å) and forces (eV/Å, ±0.009); atoms in the order of the SMILES, hydrogens last

C=C(/C=C\S(C)(=O)=O)OC

Energy above the relaxed shape: 1.455 eV

atom	x (Å)	y (Å)	z (Å)	Fx (eV/Å)	Fy (eV/Å)	Fz (eV/Å)
C1	-0.158	0.469	2.624	-3.803	3.393	-1.128
C2	0.170	0.385	1.314	-2.069	-0.880	0.676
C3	1.229	-0.507	0.964	0.777	1.787	2.253
C4	1.445	-1.156	-0.133	4.004	-2.700	-2.111
S5	0.448	-1.498	-1.546	-5.025	3.386	2.765
C6	0.460	0.012	-2.522	2.598	0.012	2.257
O7	-0.960	-1.688	-1.077	3.161	0.194	-1.140
O8	1.105	-2.476	-2.259	1.884	-3.065	-2.081
O9	-0.627	0.764	0.264	1.395	0.584	1.398
C10	-1.843	1.371	0.598	-1.781	0.073	0.869
H11	-1.088	1.104	2.977	1.905	-1.439	-1.005
H12	0.358	0.118	3.430	1.791	-1.095	1.447
H13	1.984	-0.503	1.769	-0.206	-0.372	-0.677
H14	2.542	-1.667	-0.196	-2.951	0.907	-0.151
H15	-0.045	-0.175	-3.377	-1.989	-0.680	-2.533
H16	0.056	0.793	-1.926	-0.527	0.505	0.332
H17	1.479	0.292	-2.828	-0.147	-0.372	0.394
H18	-1.828	2.364	1.217	0.437	-1.845	-1.126
H19	-2.528	0.608	1.111	0.994	1.112	-0.418
H20	-2.257	1.533	-0.386	-0.448	0.496	-0.022